# Geometry and vibrations (computed, gas phase, Å, at the energy minimum)

## COP(=O)(/C=C/C(C)=O)OC, C6H11O4P

22
COP(=O)(/C=C/C(C)=O)OC C6H11O4P
C 1.247 -1.709 -1.985
O 0.821 -0.343 -2.063
P -0.378 0.120 -1.131
O -1.447 -0.869 -1.004
C 0.361 0.606 0.410
C -0.010 0.014 1.549
C 0.619 0.389 2.854
C 0.054 -0.278 4.077
O 1.528 1.190 2.907
O -0.741 1.513 -1.759
C -1.425 1.540 -3.022
H 1.751 -1.891 -1.036
H 1.945 -1.861 -2.801
H 0.394 -2.374 -2.084
H 1.133 1.366 0.429
H -0.786 -0.742 1.541
H 0.140 -1.361 3.978
H 0.580 0.059 4.964
H -1.009 -0.049 4.160
H -0.750 1.225 -3.814
H -1.731 2.568 -3.181
H -2.296 0.890 -2.990

Frequencies (harmonic, cm-1): 30, 50, 62, 89, 95, 103, 119, 126, 146, 190, 223, 239, 274, 328, 393, 452, 485, 528, 564, 614, 777, 823, 856, 869, 889, 980, 1018, 1048, 1088, 1107, 1183, 1189, 1193, 1214, 1217, 1251, 1301, 1330, 1398, 1472, 1481, 1482, 1484, 1509, 1510, 1517, 1518, 1663, 1762, 3042, 3050, 3058, 3110, 3135, 3142, 3169, 3170, 3173, 3173, 3176
Zero-point energy: 452 kJ/mol
Entropy at 298.15 K (vibrations below 60 cm^-1 counted as 60): 501.6 J/(mol K)
Rotational constants (GHz): 1.703, 0.487, 0.452

## COP(=O)(/C=C\C(C)=O)OC, C6H11O4P

22
COP(=O)(/C=C\C(C)=O)OC C6H11O4P
C 0.128 1.658 1.911
O 1.188 0.887 1.313
P 0.862 0.089 -0.014
O 0.044 0.832 -0.973
C 0.165 -1.473 0.475
C -1.147 -1.713 0.416
C -2.203 -0.722 0.002
C -2.668 -0.774 -1.421
O -2.668 0.028 0.833
O 2.299 -0.354 -0.477
C 3.172 0.643 -1.028
H -0.676 1.003 2.238
H -0.259 2.374 1.191
H 0.568 2.169 2.760
H 0.840 -2.233 0.845
H -1.533 -2.680 0.723
H -2.919 -1.799 -1.696
H -3.527 -0.124 -1.552
H -1.845 -0.442 -2.053
H 2.662 1.191 -1.817
H 3.493 1.326 -0.245
H 4.026 0.113 -1.432

Frequencies (harmonic, cm-1): 44, 70, 72, 81, 106, 110, 116, 138, 157, 178, 217, 259, 309, 378, 407, 438, 478, 530, 552, 656, 731, 742, 812, 842, 869, 983, 1005, 1045, 1079, 1102, 1171, 1190, 1191, 1216, 1218, 1229, 1297, 1380, 1396, 1468, 1483, 1485, 1486, 1509, 1510, 1515, 1518, 1658, 1760, 3044, 3058, 3059, 3123, 3143, 3145, 3146, 3164, 3173, 3173, 3182
Zero-point energy: 452 kJ/mol
Entropy at 298.15 K (vibrations below 60 cm^-1 counted as 60): 493.7 J/(mol K)
Rotational constants (GHz): 1.621, 0.699, 0.613

## COP(=O)(/C=C/C1CC1)OC, C7H13O3P

24
COP(=O)(/C=C/C1CC1)OC C7H13O3P
C -2.582 0.851 -1.338
O -2.293 -0.124 -0.331
P -1.196 0.259 0.760
O -1.294 1.642 1.226
C 0.367 -0.191 0.072
C 1.329 0.732 -0.057
C 2.664 0.509 -0.643
C 2.812 -0.430 -1.821
C 3.338 -0.835 -0.486
O -1.433 -0.879 1.824
C -2.608 -0.805 2.644
H -2.936 1.771 -0.880
H -3.350 0.423 -1.973
H -1.692 1.060 -1.932
H 0.503 -1.216 -0.255
H 1.110 1.733 0.299
H 3.315 1.369 -0.638
H 1.904 -0.897 -2.170
H 3.519 -0.158 -2.589
H 4.407 -0.838 -0.336
H 2.791 -1.580 0.074
H -2.517 -1.594 3.382
H -3.496 -0.965 2.036
H -2.661 0.164 3.134

Frequencies (harmonic, cm-1): 24, 50, 66, 92, 102, 108, 131, 152, 190, 199, 230, 299, 333, 410, 428, 477, 507, 586, 779, 798, 806, 828, 831, 858, 883, 910, 1012, 1021, 1052, 1079, 1086, 1100, 1108, 1135, 1190, 1192, 1212, 1214, 1216, 1230, 1258, 1295, 1342, 1416, 1476, 1481, 1483, 1507, 1508, 1513, 1516, 1519, 1673, 3045, 3056, 3129, 3139, 3145, 3149, 3157, 3163, 3165, 3169, 3192, 3234, 3248
Zero-point energy: 520 kJ/mol
Entropy at 298.15 K (vibrations below 60 cm^-1 counted as 60): 487.7 J/(mol K)
Rotational constants (GHz): 1.703, 0.523, 0.468

## COP(=O)(/C=C\C1CC1)OC, C7H13O3P

24
COP(=O)(/C=C\C1CC1)OC C7H13O3P
C 0.321 -1.353 2.539
O 0.037 0.047 2.432
P 0.291 0.735 1.019
O 1.545 0.315 0.390
C -1.196 0.483 0.094
C -1.293 -0.146 -1.088
C -0.218 -0.729 -1.895
C -0.547 -1.969 -2.697
C -0.374 -0.663 -3.399
O 0.168 2.258 1.406
C 1.248 2.856 2.137
H -0.322 -1.922 1.867
H 0.113 -1.633 3.566
H 1.362 -1.543 2.295
H -2.098 0.861 0.560
H -2.287 -0.241 -1.519
H 0.781 -0.643 -1.498
H 0.232 -2.709 -2.792
H -1.548 -2.365 -2.607
H -1.256 -0.174 -3.783
H 0.525 -0.504 -3.973
H 1.055 3.923 2.151
H 2.194 2.651 1.641
H 1.267 2.468 3.153

Frequencies (harmonic, cm-1): 22, 62, 70, 88, 106, 108, 126, 163, 195, 238, 258, 284, 321, 404, 455, 491, 540, 615, 743, 745, 783, 823, 843, 858, 890, 914, 965, 1012, 1051, 1078, 1085, 1106, 1139, 1154, 1190, 1192, 1209, 1214, 1216, 1219, 1281, 1291, 1352, 1439, 1475, 1480, 1483, 1508, 1508, 1512, 1516, 1519, 1671, 3044, 3057, 3115, 3128, 3140, 3145, 3150, 3166, 3170, 3172, 3219, 3234, 3248
Zero-point energy: 520 kJ/mol
Entropy at 298.15 K (vibrations below 60 cm^-1 counted as 60): 483.7 J/(mol K)
Rotational constants (GHz): 1.731, 0.561, 0.499

## COP(=O)(OC)O/C=C/CN, C5H12NO4P

23
COP(=O)(OC)O/C=C/CN C5H12NO4P
C 3.538 -0.161 -0.150
O 2.216 0.280 0.197
P 1.123 0.278 -0.924
O 1.012 -0.934 -1.726
O 1.444 1.596 -1.712
C 0.730 1.844 -2.933
O -0.182 0.665 -0.115
C -1.048 -0.328 0.318
C -1.961 -0.067 1.244
C -2.919 -1.112 1.732
N -2.771 -1.470 3.143
H 4.021 0.583 -0.780
H 3.489 -1.116 -0.667
H 4.080 -0.263 0.783
H 0.758 0.961 -3.567
H -0.301 2.111 -2.710
H 1.230 2.674 -3.418
H -0.926 -1.282 -0.177
H -2.003 0.923 1.682
H -3.945 -0.773 1.588
H -2.802 -2.018 1.136
H -2.974 -0.669 3.727
H -1.809 -1.723 3.330

Frequencies (harmonic, cm-1): 23, 38, 60, 81, 105, 109, 110, 142, 188, 207, 230, 254, 313, 320, 361, 400, 488, 495, 520, 567, 797, 829, 862, 887, 891, 939, 963, 1065, 1096, 1099, 1109, 1170, 1192, 1193, 1200, 1221, 1221, 1292, 1310, 1350, 1386, 1394, 1484, 1487, 1497, 1510, 1510, 1518, 1518, 1666, 1723, 3050, 3058, 3058, 3093, 3143, 3143, 3170, 3174, 3174, 3195, 3497, 3582
Zero-point energy: 489 kJ/mol
Entropy at 298.15 K (vibrations below 60 cm^-1 counted as 60): 500.5 J/(mol K)
Rotational constants (GHz): 1.723, 0.459, 0.403

## COP(=O)(OC)O/C=C\CN, C5H12NO4P

23
COP(=O)(OC)O/C=C\CN C5H12NO4P
C 0.212 -2.906 -1.548
O -0.779 -1.947 -1.147
P -0.601 -1.240 0.243
O -0.227 -2.105 1.354
O -1.943 -0.447 0.392
C -3.101 -1.165 0.847
O 0.430 -0.086 -0.088
C 1.205 0.466 0.925
C 1.797 1.643 0.761
C 1.674 2.517 -0.444
N 1.264 3.861 -0.027
H 1.137 -2.395 -1.806
H -0.186 -3.412 -2.420
H 0.390 -3.617 -0.744
H -3.851 -0.419 1.081
H -2.856 -1.746 1.732
H -3.462 -1.819 0.056
H 1.295 -0.150 1.807
H 2.400 2.007 1.581
H 1.000 2.050 -1.166
H 2.652 2.609 -0.920
H 0.330 3.825 0.361
H 1.223 4.476 -0.829

Frequencies (harmonic, cm-1): 21, 35, 55, 61, 84, 106, 110, 150, 200, 214, 223, 254, 308, 353, 368, 445, 503, 511, 538, 647, 777, 806, 858, 885, 894, 934, 959, 1063, 1082, 1095, 1118, 1154, 1183, 1192, 1193, 1219, 1220, 1255, 1313, 1330, 1391, 1446, 1483, 1487, 1510, 1510, 1518, 1518, 1518, 1658, 1728, 3029, 3057, 3058, 3068, 3142, 3143, 3173, 3174, 3192, 3219, 3502, 3590
Zero-point energy: 489 kJ/mol
Entropy at 298.15 K (vibrations below 60 cm^-1 counted as 60): 501.2 J/(mol K)
Rotational constants (GHz): 1.541, 0.520, 0.467